**Electron affinities of radicals, calculated (isolated molecules, 298.15 K, ±2 kJ/mol)**

radical	anion	electron affinity (kJ/mol)
[C]#Cc1ncccc1NC(C)=O	[C-]#Cc1ncccc1NC(C)=O	365.4
C#Cc1ncccc1[N]C(C)=O	C#Cc1ncccc1[N-]C(C)=O	292.1
C#Cc1ncccc1NC([CH2])=O	C#Cc1ncccc1NC([CH2-])=O	210.9